Computed bond lengths and angles (isolated molecules, atoms numbered as in the SMILES, hydrogens last)

CS[C@@H]1C[C@@H](O)C[C@@](Oc2cnc3c(n2)CCCC3)(SC)C1:

bond     length (Å)
C1-S2    1.800
S2-C3    1.821
C3-C4    1.527
C4-C5    1.515
C5-O6    1.422
C5-C7    1.524
C7-C8    1.528
C8-O9    1.441
O9-C10   1.342
C10:C11  1.409
C11:N12  1.314
N12:C13  1.350
C13:C14  1.385
C14:N15  1.352
C14-C16  1.504
C16-C17  1.524
C17-C18  1.523
C18-C19  1.523
C8-S20   1.827
S20-C21  1.802
C8-C22   1.527
C22-C3   1.533
N15:C10  1.311
C19-C13  1.504
C1-H23   1.089
C1-H24   1.088
C1-H25   1.089
C3-H26   1.092
C4-H27   1.089
C4-H28   1.094
C5-H29   1.093
O6-H30   0.959
C7-H31   1.092
C7-H32   1.090
C11-H33  1.082
C16-H34  1.094
C16-H35  1.092
C17-H36  1.090
C17-H37  1.094
C18-H38  1.093
C18-H39  1.090
C19-H40  1.090
C19-H41  1.094
C21-H42  1.087
C21-H43  1.085
C21-H44  1.088
C22-H45  1.086
C22-H46  1.094

angle      value (degrees)
C1-S2-C3   99.4
S2-C3-C4   109.4
S2-C3-C22  115.0
C4-C3-C22  111.5
C3-C4-C5   112.4
C4-C5-O6   106.3
C4-C5-C7   110.0
O6-C5-C7   110.7
C5-C7-C8   111.7
C7-C8-O9   102.0
C7-C8-S20  106.2
C7-C8-C22  109.8
O9-C8-S20  111.1
O9-C8-C22  113.8

CS[C@@H]1C[C@@H](O)C[C@](Oc2cnc3c(n2)CCCC3)(SC)C1:

bond     length (Å)
C1-S2    1.800
S2-C3    1.821
C3-C4    1.526
C4-C5    1.516
C5-O6    1.423
C5-C7    1.522
C7-C8    1.525
C8-O9    1.440
O9-C10   1.352
C10:C11  1.405
C11:N12  1.318
N12:C13  1.347
C13:C14  1.389
C14:N15  1.347
C14-C16  1.504
C16-C17  1.524
C17-C18  1.523
C18-C19  1.523
C8-S20   1.836
S20-C21  1.803
C8-C22   1.531
C22-C3   1.528
N15:C10  1.313
C19-C13  1.504
C1-H23   1.089
C1-H24   1.088
C1-H25   1.087
C3-H26   1.092
C4-H27   1.093
C4-H28   1.090
C5-H29   1.093
O6-H30   0.959
C7-H31   1.093
C7-H32   1.092
C11-H33  1.082
C16-H34  1.094
C16-H35  1.090
C17-H36  1.090
C17-H37  1.093
C18-H38  1.090
C18-H39  1.093
C19-H40  1.094
C19-H41  1.090
C21-H42  1.087
C21-H43  1.088
C21-H44  1.088
C22-H45  1.095
C22-H46  1.084

angle      value (degrees)
C1-S2-C3   100.6
S2-C3-C4   108.2
S2-C3-C22  114.7
C4-C3-C22  111.8
C3-C4-C5   111.9
C4-C5-O6   106.5
C4-C5-C7   110.6
O6-C5-C7   110.5
C5-C7-C8   112.5
C7-C8-O9   103.1
C7-C8-S20  110.9
C7-C8-C22  109.9
O9-C8-S20  110.7
O9-C8-C22  110.3

CS[C@@H]1C[C@H](O)C[C@@](Oc2cnc3c(n2)CCCC3)(SC)C1:

bond     length (Å)
C1-S2    1.801
S2-C3    1.811
C3-C4    1.523
C4-C5    1.520
C5-O6    1.421
C5-C7    1.518
C7-C8    1.523
C8-O9    1.445
O9-C10   1.346
C10:C11  1.407
C11:N12  1.316
N12:C13  1.349
C13:C14  1.387
C14:N15  1.350
C14-C16  1.504
C16-C17  1.524
C17-C18  1.523
C18-C19  1.523
C8-S20   1.826
S20-C21  1.802
C8-C22   1.533
C22-C3   1.522
N15:C10  1.311
C19-C13  1.504
C1-H23   1.088
C1-H24   1.087
C1-H25   1.087
C3-H26   1.092
C4-H27   1.094
C4-H28   1.092
C5-H29   1.096
O6-H30   0.959
C7-H31   1.086
C7-H32   1.093
C11-H33  1.082
C16-H34  1.091
C16-H35  1.095
C17-H36  1.093
C17-H37  1.090
C18-H38  1.094
C18-H39  1.090
C19-H40  1.090
C19-H41  1.094
C21-H42  1.084
C21-H43  1.087
C21-H44  1.089
C22-H45  1.092
C22-H46  1.091

angle      value (degrees)
C1-S2-C3   100.0
S2-C3-C4   108.3
S2-C3-C22  112.1
C4-C3-C22  110.1
C3-C4-C5   109.8
C4-C5-O6   111.9
C4-C5-C7   111.6
O6-C5-C7   105.6
C5-C7-C8   112.7
C7-C8-O9   111.1
C7-C8-S20  114.9
C7-C8-C22  110.8
O9-C8-S20  111.7
O9-C8-C22  101.2

C[C@@H](CC#N)c1nnn[nH]1:

bond     length (Å)
C1-C2    1.527
C2-C3    1.540
C3-C4    1.463
C4#N5    1.156
C2-C6    1.493
C6:N7    1.314
N7:N8    1.361
N8:N9    1.287
N9:N10   1.345
N10:C6   1.344
C1-H11   1.090
C1-H12   1.089
C1-H13   1.088
C2-H14   1.089
C3-H15   1.089
C3-H16   1.089
N10-H17  1.007

angle      value (degrees)
C1-C2-C3   111.7
C1-C2-C6   111.4
C3-C2-C6   111.9
C2-C3-C4   111.0
C3-C4-N5   174.7
C2-C6-N7   125.2
C2-C6-N10  126.8
N7-C6-N10  108.0
C6-N7-N8   106.0
N7-N8-N9   111.0
N8-N9-N10  106.2
N9-N10-C6  108.8